Conformers (calculated, gas phase, atoms numbered as in the SMILES, hydrogens last, from a machine-learned potential, ±0.004 eV)

**O=CN1CCc2cnncc21**

conformer: shape; relative energy (eV)
- 1: O1-C2-N3-C4 0°; 0.000
- 2: O1-C2-N3-C4 -180°; 0.041

18
O=CN1CCc2cnncc21 conformer 1, 0.000 eV
O -1.3306 2.3013 -2.1712
C -1.3272 1.1723 -1.7325
N -0.4780 0.7606 -0.7513
C 0.5086 1.6738 -0.1515
C 1.2597 0.8119 0.8902
C 0.5956 -0.5348 0.7812
C 0.7971 -1.7342 1.4380
N 0.0811 -2.8348 1.1755
N -0.8677 -2.7919 0.2479
C -1.1166 -1.6668 -0.4251
C -0.3942 -0.5036 -0.1812
H -2.0051 0.3853 -2.0860
H 1.1611 2.0578 -0.9321
H -0.0107 2.5186 0.2947
H 1.1632 1.2228 1.8934
H 2.3219 0.7470 0.6618
H 1.5496 -1.8515 2.2061
H -1.9078 -1.7339 -1.1578

18
O=CN1CCc2cnncc21 conformer 2, 0.041 eV
O 0.1038 1.2768 -2.8804
C -0.4276 1.6009 -1.8422
N -0.3482 0.9000 -0.6757
C -1.0166 1.3194 0.5713
C -0.6516 0.2276 1.6050
C 0.2029 -0.7283 0.8180
C 0.8358 -1.9073 1.1628
N 1.5603 -2.6182 0.2908
N 1.6882 -2.1897 -0.9599
C 1.1053 -1.0579 -1.3651
C 0.3439 -0.2939 -0.4840
H -1.0365 2.5104 -1.7382
H -2.0913 1.3800 0.4126
H -0.6545 2.2993 0.8745
H -1.5409 -0.2631 1.9956
H -0.1071 0.6451 2.4496
H 0.7796 -2.3228 2.1598
H 1.2545 -0.7782 -2.3945

**O=CNC(=O)[C@H]1CCCS1**

conformer: shape | relative energy (eV)
- 1: O1-C2-N3-C4 -180°; C2-N3-C4-O5 1°; N3-C4-C6-C7 -119° | 0.000
- 2: O1-C2-N3-C4 -179°; C2-N3-C4-O5 -3°; N3-C4-C6-C7 164° | 0.084
- 3: O1-C2-N3-C4 179°; C2-N3-C4-O5 -178°; N3-C4-C6-C7 171° | 0.089

19
O=CNC(=O)[C@H]1CCCS1 conformer 1, 0.000 eV
O -1.3925 1.5942 -3.5077
C -1.5225 0.6507 -2.7697
N -1.1299 0.6876 -1.4415
C -1.2656 -0.3814 -0.5857
O -1.7283 -1.4474 -0.9298
C -0.7984 -0.1837 0.8567
C 0.3271 -1.1711 1.1796
C 1.6095 -0.5061 0.6997
C 1.6104 0.9001 1.2865
S -0.1318 1.4587 1.2699
H -1.9518 -0.3117 -3.0602
H -0.7301 1.5431 -1.0795
H -1.6727 -0.3705 1.4780
H 0.1338 -2.1283 0.6994
H 0.3661 -1.3227 2.2585
H 1.6106 -0.4521 -0.3906
H 2.4971 -1.0573 1.0072
H 1.9568 0.8992 2.3179
H 2.2123 1.5987 0.7115

19
O=CNC(=O)[C@H]1CCCS1 conformer 2, 0.084 eV
O -3.0212 -2.3634 2.6753
C -1.9050 -1.9719 2.4449
N -1.6405 -1.0195 1.4748
C -0.3658 -0.5644 1.1718
O 0.6115 -0.9335 1.7792
C -0.3283 0.4067 0.0079
C 0.9840 1.1817 -0.0744
C 1.2810 1.4325 -1.5459
C 1.0751 0.0948 -2.2379
S -0.4781 -0.5571 -1.5535
H -1.0046 -2.3125 2.9624
H -2.4321 -0.6924 0.9437
H -1.1883 1.0749 0.0664
H 1.7658 0.5649 0.3679
H 0.9179 2.1039 0.5015
H 0.5865 2.1665 -1.9569
H 2.2958 1.8020 -1.6931
H 0.9569 0.1805 -3.3152
H 1.8892 -0.5936 -2.0191

19
O=CNC(=O)[C@H]1CCCS1 conformer 3, 0.089 eV
O 3.7202 -1.7438 -1.1799
C 2.6831 -1.3638 -0.6982
N 2.4412 -0.0353 -0.4157
C 1.2986 0.5508 0.1114
O 1.2544 1.7517 0.2507
C 0.1542 -0.3694 0.4906
C -0.9456 0.3730 1.2439
C -1.8501 1.0136 0.2004
C -2.1726 -0.0781 -0.8089
S -0.6285 -1.0207 -1.0384
H 1.8587 -2.0400 -0.4483
H 3.1750 0.6108 -0.6712
H 0.5345 -1.2093 1.0700
H -0.5130 1.1096 1.9173
H -1.5113 -0.3524 1.8298
H -1.3179 1.8289 -0.2870
H -2.7610 1.4122 0.6461
H -2.9421 -0.7524 -0.4375
H -2.4778 0.3145 -1.7753